Effects of one substituent (computed, isolated molecules, 298.15 K, machine-learned potential, ±3 kJ/mol):

Addition of water to the C≡N bond with O:

| substituent | molecule | product | reaction enthalpy (kJ/mol) |
| --- | --- | --- | --- |
| carboxy | N#CC(COc1ccccc1)C(=O)O | NC(=O)C(COc1ccccc1)C(=O)O | -104.9 |
| carboxymethyl | N#CC(COc1ccccc1)CC(=O)O | NC(=O)C(COc1ccccc1)CC(=O)O | -88.6 |
| 4-aminophenyl | N#CC(COc1ccccc1)c1ccc(N)cc1 | NC(=O)C(COc1ccccc1)c1ccc(N)cc1 | -80.1 |
| vinyl | C=CC(C#N)COc1ccccc1 | C=CC(COc1ccccc1)C(N)=O | -78.5 |
| H | N#CCCOc1ccccc1 | NC(=O)CCOc1ccccc1 | -78.5 |
| isopropyl | CC(C)C(C#N)COc1ccccc1 | CC(C)C(COc1ccccc1)C(N)=O | -74.1 |

Imine formation with methylamine with CN:

| substituent | molecule | product | reaction enthalpy (kJ/mol) |
| --- | --- | --- | --- |
| methoxycarbonyl | COC(=O)CC(=O)Cc1ccccc1 | CN=C(CC(=O)OC)Cc1ccccc1 + O | -5.5 |
| mercapto | O=C(CS)Cc1ccccc1 | CN=C(CS)Cc1ccccc1 + O | -4.1 |
| hydroxymethyl | O=C(CCO)Cc1ccccc1 | CN=C(CCO)Cc1ccccc1 + O | -3.4 |
| vinyl | C=CCC(=O)Cc1ccccc1 | C=CCC(Cc1ccccc1)=NC + O | -2.7 |
| dimethylamino | CN(C)CC(=O)Cc1ccccc1 | CN=C(Cc1ccccc1)CN(C)C + O | -2.4 |
| 2-furyl | O=C(Cc1ccccc1)Cc1ccco1 | CN=C(Cc1ccccc1)Cc1ccco1 + O | -2.0 |
| cyclopropyl | O=C(Cc1ccccc1)CC1CC1 | CN=C(Cc1ccccc1)CC1CC1 + O | 1.1 |
| isopropyl | CC(C)CC(=O)Cc1ccccc1 | CN=C(Cc1ccccc1)CC(C)C + O | 2.0 |